Geometry and vibrations, calculated (gas phase, Å, at the energy minimum)

O=C(O)N(Br)B(O)O, CH3BBrNO4:

Harmonic vibrations (cm^-1): 78, 105, 178, 193, 234, 357, 393, 440, 524, 542, 573, 662, 696, 759, 794, 976, 1018, 1074, 1129, 1230, 1397, 1464, 1494, 1752, 3660, 3796, 3877
Zero-point energy: 176 kJ/mol
Entropy at 298.15 K (vibrations below 60 cm^-1 counted as 60): 380.7 J/(mol K)
Rotational constants (GHz): 1.776, 1.301, 0.751

11
O=C(O)N(Br)B(O)O CH3BBrNO4
B 0.8406 0.2692 0.8317
H -0.3788 -1.0460 1.4992
O 1.9222 1.0674 0.9955
O -1.4472 -0.1923 -1.9846
H -2.2124 -0.7752 -2.0527
H 2.3049 0.9541 1.8670
O -1.4539 -1.1848 0.0218
N 0.1543 0.3500 -0.4682
O 0.4043 -0.5598 1.8000
Br 0.8202 1.5149 -1.7484
C -0.9542 -0.3974 -0.7615

CN(CC(=O)[C@@H]1CCCNC1)[C@]1(CCO)CCCSC1, C15H28N2O2S:

Harmonic vibrations (cm^-1): 18, 25, 36, 59, 71, 85, 90, 118, 124, 160, 167, 192, 221, 231, 241, 244, 270, 277, 295, 300, 351, 357, 362, 382, 392, 409, 442, 455, 464, 485, 540, 542, 568, 579, 690, 729, 763, 770, 792, 801, 827, 844, 854, 868, 880, 886, 905, 928, 933, 944, 977, 987, 990, 1018, 1037, 1054, 1057, 1063, 1072, 1078, 1096, 1109, 1117, 1131, 1136, 1147, 1170, 1184, 1196, 1204, 1217, 1232, 1246, 1253, 1264, 1280, 1292, 1302, 1308, 1319, 1322, 1332, 1342, 1348, 1350, 1363, 1368, 1380, 1384, 1385, 1392, 1394, 1415, 1454, 1457, 1468, 1470, 1475, 1484, 1489, 1490, 1491, 1497, 1500, 1506, 1508, 1515, 1521, 1534, 1776, 2914, 2953, 3008, 3017, 3018, 3023, 3028, 3029, 3030, 3033, 3042, 3045, 3059, 3068, 3075, 3076, 3080, 3083, 3085, 3090, 3095, 3102, 3108, 3113, 3118, 3147, 3507, 3859
Zero-point energy: 1123 kJ/mol
Entropy at 298.15 K (vibrations below 60 cm^-1 counted as 60): 629.6 J/(mol K)
Rotational constants (GHz): 0.640, 0.136, 0.125

48
CN(CC(=O)[C@@H]1CCCNC1)[C@]1(CCO)CCCSC1 C15H28N2O2S
H 3.1460 -0.7267 -0.4719
C -4.0487 -0.9308 -3.0598
C 3.4123 2.0411 3.3599
C -0.6826 -0.8947 -1.1651
H 1.8499 -0.6608 -1.6376
H 2.2816 2.1223 0.8217
H -0.9882 -2.8979 3.5472
H -0.1890 -1.9753 1.5857
N -2.4634 0.6797 -4.1281
H 3.6997 0.1146 1.3008
C 1.5931 1.8004 1.6093
S 3.5279 0.2622 3.6505
H -4.2807 0.1016 -4.9526
H -3.3131 -1.8443 -1.2358
C -2.9227 -1.4651 -2.1813
H 0.8815 -0.0161 3.6520
C 2.9639 -0.2524 2.0148
H 1.1084 -2.2974 2.7324
O -0.2485 -2.0112 -1.3345
H -0.7694 0.2406 0.5930
H 2.9925 -1.3412 1.9945
H -0.6795 1.0007 -3.1125
H -2.8869 1.4981 -3.7072
H -0.4109 0.3334 2.5378
H 2.5005 0.8499 -0.9783
H -3.0312 -1.1334 -4.9429
C 2.2400 -0.1911 -0.7373
C 1.5641 0.2599 1.6331
C -1.3945 0.1925 -3.2731
H 3.6924 2.5186 4.2975
H 2.0005 3.5449 2.7899
H -0.0098 1.0781 -0.7412
H 4.1512 2.3216 2.6054
H -0.8730 -0.6066 -3.8071
C 2.0177 2.4599 2.9217
H -2.3347 0.4448 -1.3585
O -0.7548 -1.9698 3.5899
H 1.3050 2.2232 3.7130
C 0.2033 -1.7069 2.5672
C -3.4878 -0.3375 -4.3484
C 0.5198 -0.2282 2.6476
C -1.8842 -0.3781 -1.9254
H -2.4255 -2.3014 -2.6769
C -0.0460 0.1081 -0.2141
H -4.6037 -0.1575 -2.5198
N 1.2312 -0.3122 0.3046
H 0.6022 2.1684 1.3344
H -4.7560 -1.7280 -3.2944

O=C(OCS)OCCF, C4H7FO3S:

Harmonic vibrations (cm^-1): 46, 55, 84, 118, 146, 238, 288, 325, 355, 408, 490, 570, 689, 741, 806, 812, 891, 894, 958, 1033, 1084, 1109, 1148, 1168, 1285, 1306, 1310, 1335, 1378, 1417, 1443, 1470, 1484, 1513, 1788, 2716, 3067, 3088, 3112, 3131, 3158, 3185
Zero-point energy: 309 kJ/mol
Entropy at 298.15 K (vibrations below 60 cm^-1 counted as 60): 415.2 J/(mol K)
Rotational constants (GHz): 4.377, 0.549, 0.532

16
O=C(OCS)OCCF C4H7FO3S
H -2.7044 0.0154 0.7065
C -2.6916 -0.4606 -0.2681
F 2.7410 -1.3002 1.4331
H -3.3532 -1.3187 -0.2869
O 0.7488 -0.7501 -0.5830
H 1.7499 1.0644 -0.6377
C 2.3448 -0.0174 1.1006
H 1.5273 0.2691 1.7588
H -2.5975 1.7395 -1.0597
H 3.1918 0.6512 1.2559
H 2.6877 -0.4166 -0.9716
O -1.3904 -0.9946 -0.5266
S -3.2755 0.6843 -1.5225
O -0.5108 0.9555 0.2011
C 1.9253 0.0318 -0.3418
C -0.3930 -0.1530 -0.2581

CS[C@@]1(C(=O)N[C@@H]2CC[C@@H](NO)C2)Cc2ncsc21, C12H17N3O2S2:

Harmonic vibrations (cm^-1): 14, 19, 37, 48, 61, 74, 101, 118, 127, 158, 174, 200, 208, 223, 258, 275, 297, 315, 323, 347, 406, 428, 452, 483, 500, 521, 533, 590, 636, 650, 662, 729, 738, 747, 765, 796, 810, 825, 854, 858, 898, 909, 912, 936, 950, 978, 980, 994, 1010, 1024, 1027, 1047, 1064, 1083, 1109, 1148, 1154, 1198, 1202, 1218, 1239, 1263, 1265, 1279, 1296, 1316, 1325, 1342, 1356, 1357, 1365, 1386, 1395, 1407, 1412, 1472, 1476, 1482, 1487, 1489, 1492, 1503, 1544, 1571, 1732, 3030, 3039, 3051, 3059, 3062, 3063, 3087, 3102, 3122, 3125, 3128, 3132, 3149, 3230, 3468, 3596, 3840
Zero-point energy: 758 kJ/mol
Entropy at 298.15 K (vibrations below 60 cm^-1 counted as 60): 601.1 J/(mol K)
Rotational constants (GHz): 0.721, 0.147, 0.138

36
CS[C@@]1(C(=O)N[C@@H]2CC[C@@H](NO)C2)Cc2ncsc21 C12H17N3O2S2
N 3.6025 -2.7344 -2.5605
N -1.7875 2.1438 3.7004
C 1.6373 -1.4877 -2.7570
H -0.5962 2.3365 -0.1992
H -1.1439 -0.4660 -0.0584
O 1.3047 0.9460 -1.4129
N -0.4647 0.2688 -0.1728
C -1.5867 -1.0250 -3.2687
H 1.9491 -1.7856 0.0807
C -1.5023 1.0389 2.7819
H 1.0777 -3.2286 -0.5240
H 0.4904 2.7362 1.9272
H -1.0602 2.2243 5.4510
C 0.5065 0.0827 -1.0908
O -1.6856 1.6257 5.0383
H 1.4672 1.4566 1.1963
H -1.6803 -0.0031 -2.9062
C 0.5979 -1.3317 -1.6663
H -2.5634 -1.3894 -3.5768
C 2.4300 -2.2940 -2.0214
H -2.0492 0.1459 3.0946
H 0.4805 0.9852 3.6768
C -1.9019 1.5081 1.3648
S -0.9970 -2.1198 -1.9661
H -2.3076 2.5193 1.4207
S 2.3543 -1.1903 -4.2720
C -0.6118 1.5331 0.5359
H -2.7761 2.3609 3.6168
H -0.9083 -1.0605 -4.1195
C 0.0059 0.7886 2.7180
H -2.6671 0.8761 0.9145
C 0.4832 1.6987 1.5901
H 4.4927 -2.4004 -4.4389
C 1.5427 -2.2827 -0.7988
C 3.6726 -2.2208 -3.7612
H 0.1947 -0.2554 2.4634

C1C[C@@H]2CC[C@@H]3C[C@@H]3[C@@H]2C1, C10H16:

Harmonic vibrations (cm^-1): 49, 171, 248, 281, 340, 354, 355, 449, 535, 552, 628, 631, 744, 770, 830, 855, 866, 888, 898, 930, 945, 961, 983, 1006, 1039, 1041, 1052, 1065, 1106, 1112, 1122, 1136, 1166, 1182, 1202, 1230, 1246, 1254, 1268, 1305, 1321, 1330, 1340, 1348, 1352, 1380, 1384, 1396, 1400, 1428, 1493, 1494, 1496, 1496, 1513, 1518, 3013, 3019, 3027, 3033, 3036, 3038, 3041, 3061, 3072, 3093, 3094, 3105, 3144, 3150, 3163, 3231
Zero-point energy: 633 kJ/mol
Entropy at 298.15 K (vibrations below 60 cm^-1 counted as 60): 373.0 J/(mol K)
Rotational constants (GHz): 2.416, 1.199, 0.926

26
C1C[C@@H]2CC[C@@H]3C[C@@H]3[C@@H]2C1 C10H16
H -2.4537 0.4596 0.8094
H 2.1088 1.3899 -0.9429
C -1.5426 0.4712 0.2073
C 0.7253 -2.2360 1.1307
H -1.7212 -0.2152 -0.6246
C -0.3799 -0.0381 1.0508
C 1.2202 -1.4726 -0.0928
H 0.6103 -1.7264 -0.9639
H -0.8288 -1.5979 2.5457
H 0.5763 -3.2994 0.9496
H -0.3686 0.0586 -2.1983
C -0.5756 -1.5083 1.4903
H -1.2181 2.5628 0.5362
H -1.4024 -1.9435 0.9245
H 1.4515 -2.1368 1.9402
C 1.1076 0.9993 -0.8165
C 0.9789 -0.0149 0.3013
H 2.2606 -1.6744 -0.3469
H -2.1253 2.2146 -0.9262
C -1.2850 1.8788 -0.3148
H 0.2878 2.9694 -1.3955
C 0.3243 0.8812 -2.0996
C -0.0079 1.9673 -1.1158
H 0.8224 1.1581 -3.0163
H -0.3061 0.6133 1.9250
H 1.7413 0.2394 1.0431